**Conformers (computed, isolated molecules, atoms numbered as in the SMILES, hydrogens last, ±0.4 kJ/mol)**

**CC(=O)N[C@@H]1C[C@@H](C(F)(F)F)OC1=O**

conformer,shape,ΔE (kJ/mol)
1,C1-C2-N4-C5 -171°; C2-N4-C5-C6 -71°; C6-C7-C8-F9 55°,0.0
2,C1-C2-N4-C5 170°; C2-N4-C5-C6 68°; C6-C7-C8-F9 -65°,2.4
3,C1-C2-N4-C5 173°; C2-N4-C5-C6 64°; C6-C7-C8-F9 179°,3.2
4,C1-C2-N4-C5 -168°; C2-N4-C5-C6 -75°; C6-C7-C8-F9 179°,12.4
5,C1-C2-N4-C5 17°; C2-N4-C5-C6 -163°; C6-C7-C8-F9 54°,21.0

**CC(=O)N[C@@H]1C[C@@H](C(N)=O)OC1=O**

conformer,shape,ΔE (kJ/mol)
1,C1-C2-N4-C5 -171°; C2-N4-C5-C6 -75°; C6-C7-C8-N9 121°; C7-C8-N9-H22 9°,0.0
2,C1-C2-N4-C5 -173°; C2-N4-C5-C6 -76°; C6-C7-C8-N9 121°; C7-C8-N9-H22 174°,0.6
3,C1-C2-N4-C5 173°; C2-N4-C5-C6 66°; C6-C7-C8-N9 126°; C7-C8-N9-H22 2°,3.3
4,C1-C2-N4-C5 -172°; C2-N4-C5-C6 -76°; C6-C7-C8-N9 111°; C7-C8-N9-H22 8°,10.5

**CC(=O)N[C@@H]1C[C@H](C(N)=O)OC1=O**

conformer,shape,ΔE (kJ/mol)
1,C1-C2-N4-C5 -171°; C2-N4-C5-C6 -78°; C6-C7-C8-N9 -112°; C7-C8-N9-H22 -178°,0.0
2,C1-C2-N4-C5 -172°; C2-N4-C5-C6 -80°; C6-C7-C8-N9 -113°; C7-C8-N9-H22 -179°,0.7
3,C1-C2-N4-C5 173°; C2-N4-C5-C6 69°; C6-C7-C8-N9 -79°; C7-C8-N9-H22 172°; hydrogen bond N9-H···O3 2.11 Å,0.7

**CC(=O)N[C@@H]1C[C@@H](C=O)OC1=O**

conformer,shape,ΔE (kJ/mol)
1,C1-C2-N4-C5 -173°; C2-N4-C5-C6 -74°; C6-C7-C8-O9 -46°,0.0
2,C1-C2-N4-C5 -171°; C2-N4-C5-C6 -71°; C6-C7-C8-O9 98°,0.3
3,C1-C2-N4-C5 -173°; C2-N4-C5-C6 -73°; C6-C7-C8-O9 -46°,0.6
4,C1-C2-N4-C5 173°; C2-N4-C5-C6 65°; C6-C7-C8-O9 -30°,2.7
5,C1-C2-N4-C5 169°; C2-N4-C5-C6 67°; C6-C7-C8-O9 91°,7.8